# Geometry of C#C[C@@H]1C[C@H]1/C=C/OC(F)(F)F, C8H7F3O, computed (isolated molecules, Å, at the energy minimum)

19
C#C[C@@H]1C[C@H]1/C=C/OC(F)(F)F C8H7F3O
H 0.23 -2.06 -0.75
F 3.18 3.67 -0.53
O 1.72 2.09 -0.60
C -0.11 0.63 -0.69
H -3.48 -4.17 -1.14
C 0.84 1.22 0.02
H 1.02 1.05 1.07
C -2.69 -3.51 -0.90
C -0.72 -1.84 -0.30
C 2.37 2.95 0.21
C -1.04 -0.37 -0.12
F 3.08 2.32 1.14
C -0.68 -1.20 1.07
H -2.09 -0.14 -0.23
C -1.79 -2.75 -0.63
H -1.47 -1.46 1.75
H 0.30 -1.08 1.51
F 1.53 3.77 0.85
H -0.21 0.89 -1.73

Rotational constants (GHz): 3.466, 0.306, 0.301